**Isomers of C15H23NO2 (computed, isolated molecules, 298.15 K, ±0.012 eV)**

isomer: relative enthalpy (eV)
- OC[C@H]1CCC[C@@H](OCc2ccccc2)NCC1: 0.000
- OC[C@H]1CCC[C@H](OCc2ccccc2)NCC1: 0.042